Isomers, calculated (gas phase, 298.15 K, from a machine-learned potential, ±1.2 kJ/mol)

C13H16N4O2:

isomer                                      relative enthalpy (kJ/mol)
Cc1nnc(N[C@@H](O)C[C@H]2COc3ccccc32)[nH]1   0
Cc1nnc(N[C@@H](O)C[C@@H]2COc3ccccc32)[nH]1  1

C12H16N2O3S:

isomer                                     relative enthalpy (kJ/mol)
CO[C@@H]1Cc2cnncc2[C@H](CCO)[C@@]1(S)C=O   0
CO[C@@H]1Cc2cnncc2[C@@H](CCO)[C@]1(S)C=O   5
CO[C@@H]1Cc2cnncc2[C@H](CCO)[C@]1(S)C=O    11
CO[C@@H]1Cc2cnncc2[C@@H](CCO)[C@@]1(S)C=O  3

C13H22N2S:

isomer                                           relative enthalpy (kJ/mol)
C(=N/[C@@H]1CC[C@H]2CCC[C@H]21)/[C@@H]1CNCSC1    13
C(=N/[C@@H]1CC[C@@H]2CCC[C@H]21)/[C@@H]1CNCSC1   62
C(=N\[C@@H]1CC[C@@H]2CCC[C@@H]21)/[C@@H]1CNCSC1  0
C(=N/[C@@H]1CC[C@H]2CCC[C@@H]21)/[C@H]1CNCSC1    49